# Conformers of C[C@H]1CCCN(C(=O)Oc2nscc2/N=C\c2ccccc2)C1, computed (gas phase, atoms numbered as in the SMILES, hydrogens last, ±0.1 kcal/mol)

conformer: shape, ΔE (kcal/mol)
1: C5-N6-C7-O8 -164°; N6-C7-O9-C10 -177°; C7-O9-C10-N11 64°; C13-C14-N15-C16 -128°; N15-C16-C17-C18 -143°, 0.00
2: C5-N6-C7-O8 5°; N6-C7-O9-C10 -171°; C7-O9-C10-N11 -108°; C13-C14-N15-C16 -81°; N15-C16-C17-C18 159°, 1.73
3: C5-N6-C7-O8 -4°; N6-C7-O9-C10 169°; C7-O9-C10-N11 121°; C13-C14-N15-C16 -56°; N15-C16-C17-C18 142°, 2.52
4: C5-N6-C7-O8 -6°; N6-C7-O9-C10 171°; C7-O9-C10-N11 120°; C13-C14-N15-C16 -55°; N15-C16-C17-C18 -41°, 2.54